Effects of one substituent (computed, gas phase, 298.15 K, machine-learned potential, ±2 kJ/mol)

Bond dissociation enthalpy

substituent: molecule | product | bond dissociation enthalpy (kJ/mol)
4-(trifluoromethyl)phenyl: FC(F)(F)c1ccc(C2C=CC=CC=C2)cc1 | FC(F)(F)c1ccc(C2C=[C]C=CC=C2)cc1 + [H] | 438.0
4-fluorophenyl: Fc1ccc(C2C=CC=CC=C2)cc1 | Fc1ccc(C2C=[C]C=CC=C2)cc1 + [H] | 438.5
trimethylsilyl: C[Si](C)(C)C1C=CC=CC=C1 | C[Si](C)(C)C1C=[C]C=CC=C1 + [H] | 445.3
isopropenyl: C=C(C)C1C=CC=CC=C1 | C=C(C)C1C=[C]C=CC=C1 + [H] | 445.3
2-oxopropyl: CC(=O)CC1C=CC=CC=C1 | CC(=O)CC1C=[C]C=CC=C1 + [H] | 446.2
silyl: [SiH3]C1C=CC=CC=C1 | [SiH3]C1C=[C]C=CC=C1 + [H] | 446.4
dihydroxyboryl: OB(O)C1C=CC=CC=C1 | OB(O)C1C=[C]C=CC=C1 + [H] | 447.6
2-hydroxyethyl: OCCC1C=CC=CC=C1 | OCCC1C=[C]C=CC=C1 + [H] | 448.0
4-aminophenyl: Nc1ccc(C2C=CC=CC=C2)cc1 | Nc1ccc(C2C=[C]C=CC=C2)cc1 + [H] | 448.2
ethyl: CCC1C=CC=CC=C1 | CCC1C=[C]C=CC=C1 + [H] | 448.2
mercapto: SC1C=CC=CC=C1 | SC1C=[C]C=CC=C1 + [H] | 448.6
methoxymethyl: COCC1C=CC=CC=C1 | COCC1C=[C]C=CC=C1 + [H] | 448.7
cyclobutyl: C1=CC=CC(C2CCC2)C=C1 | [C]1=CC(C2CCC2)C=CC=C1 + [H] | 448.7
dimethylamino: CN(C)C1C=CC=CC=C1 | CN(C)C1C=[C]C=CC=C1 + [H] | 448.8
acetyl: CC(=O)C1C=CC=CC=C1 | CC(=O)C1C=[C]C=CC=C1 + [H] | 448.8
cyclopropyl: C1=CC=CC(C2CC2)C=C1 | [C]1=CC(C2CC2)C=CC=C1 + [H] | 448.8
2-furyl: C1=CC=CC(c2ccco2)C=C1 | [C]1=CC(c2ccco2)C=CC=C1 + [H] | 449.0
2-thienyl: C1=CC=CC(c2cccs2)C=C1 | [C]1=CC(c2cccs2)C=CC=C1 + [H] | 449.2
H: C1=CC=CCC=C1 | [C]1=CCC=CC=C1 + [H] | 449.2
methylthio: CSC1C=CC=CC=C1 | CSC1C=[C]C=CC=C1 + [H] | 449.3
propargyl: C#CCC1C=CC=CC=C1 | C#CCC1C=[C]C=CC=C1 + [H] | 449.3
formyl: O=CC1C=CC=CC=C1 | O=CC1C=[C]C=CC=C1 + [H] | 449.5
propynyl: CC#CC1C=CC=CC=C1 | CC#CC1C=[C]C=CC=C1 + [H] | 449.6
fluoromethyl: FCC1C=CC=CC=C1 | FCC1C=[C]C=CC=C1 + [H] | 449.6
benzyl: C1=CC=CC(Cc2ccccc2)C=C1 | [C]1=CC(Cc2ccccc2)C=CC=C1 + [H] | 449.7
4-nitrophenyl: O=[N+]([O-])c1ccc(C2C=CC=CC=C2)cc1 | O=[N+]([O-])c1ccc(C2C=[C]C=CC=C2)cc1 + [H] | 449.7
chloromethyl: ClCC1C=CC=CC=C1 | ClCC1C=[C]C=CC=C1 + [H] | 449.9
oxiranyl: C1=CC=CC(C2CO2)C=C1 | [C]1=CC(C2CO2)C=CC=C1 + [H] | 450.0
chloro: ClC1C=CC=CC=C1 | ClC1C=[C]C=CC=C1 + [H] | 450.0
ethynyl: C#CC1C=CC=CC=C1 | C#CC1C=[C]C=CC=C1 + [H] | 450.1
difluoromethyl: FC(F)C1C=CC=CC=C1 | FC(F)C1C=[C]C=CC=C1 + [H] | 450.3
hydroxy: OC1C=CC=CC=C1 | OC1C=[C]C=CC=C1 + [H] | 450.6
cyanomethyl: N#CCC1C=CC=CC=C1 | N#CCC1C=[C]C=CC=C1 + [H] | 450.6
bromo: BrC1C=CC=CC=C1 | BrC1C=[C]C=CC=C1 + [H] | 450.9
acetoxy: CC(=O)OC1C=CC=CC=C1 | CC(=O)OC1C=[C]C=CC=C1 + [H] | 451.2
carboxy: O=C(O)C1C=CC=CC=C1 | O=C(O)C1C=[C]C=CC=C1 + [H] | 451.5
phenoxy: C1=CC=CC(Oc2ccccc2)C=C1 | [C]1=CC(Oc2ccccc2)C=CC=C1 + [H] | 451.7
nitro: O=[N+]([O-])C1C=CC=CC=C1 | O=[N+]([O-])C1C=[C]C=CC=C1 + [H] | 451.8
cyano: N#CC1C=CC=CC=C1 | N#CC1C=[C]C=CC=C1 + [H] | 451.8
trifluoromethyl: FC(F)(F)C1C=CC=CC=C1 | FC(F)(F)C1C=[C]C=CC=C1 + [H] | 451.8

tert-butyl: CC(C)(C)N1CCC([N+](=O)[O-])C1 | CC(C)(C)N1C[CH]C([N+](=O)[O-])C1 + [H] | 409.7
methylsulfonyl: CS(=O)(=O)N1CCC([N+](=O)[O-])C1 | CS(=O)(=O)N1C[CH]C([N+](=O)[O-])C1 + [H] | 410.5
vinyl: C=CN1CCC([N+](=O)[O-])C1 | C=CN1C[CH]C([N+](=O)[O-])C1 + [H] | 411.5
ethynyl: C#CN1CCC([N+](=O)[O-])C1 | C#CN1C[CH]C([N+](=O)[O-])C1 + [H] | 412.0
acetoxy: CC(=O)ON1CCC([N+](=O)[O-])C1 | CC(=O)ON1C[CH]C([N+](=O)[O-])C1 + [H] | 412.7
methyl: CN1CCC([N+](=O)[O-])C1 | CN1C[CH]C([N+](=O)[O-])C1 + [H] | 412.9
phenyl: O=[N+]([O-])C1CCN(c2ccccc2)C1 | O=[N+]([O-])C1[CH]CN(c2ccccc2)C1 + [H] | 413.0
dimethylamino: CN(C)N1CCC([N+](=O)[O-])C1 | CN(C)N1C[CH]C([N+](=O)[O-])C1 + [H] | 413.4
H: O=[N+]([O-])C1CCNC1 | O=[N+]([O-])C1[CH]CNC1 + [H] | 414.1
formyl: O=CN1CCC([N+](=O)[O-])C1 | O=CN1C[CH]C([N+](=O)[O-])C1 + [H] | 414.6
isopropyl: CC(C)N1CCC([N+](=O)[O-])C1 | CC(C)N1C[CH]C([N+](=O)[O-])C1 + [H] | 415.0
methoxycarbonyl: COC(=O)N1CCC([N+](=O)[O-])C1 | COC(=O)N1C[CH]C([N+](=O)[O-])C1 + [H] | 415.6
ethyl: CCN1CCC([N+](=O)[O-])C1 | CCN1C[CH]C([N+](=O)[O-])C1 + [H] | 415.6
carboxy: O=C(O)N1CCC([N+](=O)[O-])C1 | O=C(O)N1C[CH]C([N+](=O)[O-])C1 + [H] | 415.8
carbamoyl: NC(=O)N1CCC([N+](=O)[O-])C1 | NC(=O)N1C[CH]C([N+](=O)[O-])C1 + [H] | 415.8
aminomethyl: NCN1CCC([N+](=O)[O-])C1 | NCN1C[CH]C([N+](=O)[O-])C1 + [H] | 415.8
acetyl: CC(=O)N1CCC([N+](=O)[O-])C1 | CC(=O)N1C[CH]C([N+](=O)[O-])C1 + [H] | 415.9
cyclopropyl: O=[N+]([O-])C1CCN(C2CC2)C1 | O=[N+]([O-])C1[CH]CN(C2CC2)C1 + [H] | 416.0
benzyl: O=[N+]([O-])C1CCN(Cc2ccccc2)C1 | O=[N+]([O-])C1[CH]CN(Cc2ccccc2)C1 + [H] | 416.4
amino: NN1CCC([N+](=O)[O-])C1 | NN1C[CH]C([N+](=O)[O-])C1 + [H] | 416.4
methylthio: CSN1CCC([N+](=O)[O-])C1 | CSN1C[CH]C([N+](=O)[O-])C1 + [H] | 416.5
hydroxymethyl: O=[N+]([O-])C1CCN(CO)C1 | O=[N+]([O-])C1[CH]CN(CO)C1 + [H] | 416.5
mercapto: O=[N+]([O-])C1CCN(S)C1 | O=[N+]([O-])C1[CH]CN(S)C1 + [H] | 416.7
trifluoromethyl: O=[N+]([O-])C1CCN(C(F)(F)F)C1 | O=[N+]([O-])C1[CH]CN(C(F)(F)F)C1 + [H] | 416.9
bromo: O=[N+]([O-])C1CCN(Br)C1 | O=[N+]([O-])C1[CH]CN(Br)C1 + [H] | 417.0
chloro: O=[N+]([O-])C1CCN(Cl)C1 | O=[N+]([O-])C1[CH]CN(Cl)C1 + [H] | 417.4
hydroxy: O=[N+]([O-])C1CCN(O)C1 | O=[N+]([O-])C1[CH]CN(O)C1 + [H] | 417.5
methoxy: CON1CCC([N+](=O)[O-])C1 | CON1C[CH]C([N+](=O)[O-])C1 + [H] | 417.6
acetamido: CC(=O)NN1CCC([N+](=O)[O-])C1 | CC(=O)NN1C[CH]C([N+](=O)[O-])C1 + [H] | 417.6
fluoro: O=[N+]([O-])C1CCN(F)C1 | O=[N+]([O-])C1[CH]CN(F)C1 + [H] | 417.9
cyano: N#CN1CCC([N+](=O)[O-])C1 | N#CN1C[CH]C([N+](=O)[O-])C1 + [H] | 418.0
nitro: O=[N+]([O-])C1CCN([N+](=O)[O-])C1 | O=[N+]([O-])C1[CH]CN([N+](=O)[O-])C1 + [H] | 418.9

Proton affinity

substituent: molecule | product | proton affinity (kJ/mol)
nitro: O=[N+]([O-])c1ccnc([N+](=O)[O-])n1 | O=[N+]([O-])c1cc[nH+]c([N+](=O)[O-])n1 | 789.4
trifluoromethyl: O=[N+]([O-])c1ccnc(C(F)(F)F)n1 | O=[N+]([O-])c1cc[nH+]c(C(F)(F)F)n1 | 800.3
H: O=[N+]([O-])c1ccncn1 | O=[N+]([O-])c1cc[nH+]cn1 | 830.4
carboxy: O=C(O)c1nccc([N+](=O)[O-])n1 | O=C(O)c1nc([N+](=O)[O-])cc[nH+]1 | 839.5
chloromethyl: O=[N+]([O-])c1ccnc(CCl)n1 | O=[N+]([O-])c1cc[nH+]c(CCl)n1 | 852.5
methyl: Cc1nccc([N+](=O)[O-])n1 | Cc1nc([N+](=O)[O-])cc[nH+]1 | 855.9
acetyl: CC(=O)c1nccc([N+](=O)[O-])n1 | CC(=O)c1nc([N+](=O)[O-])cc[nH+]1 | 861.9
acetoxy: CC(=O)Oc1nccc([N+](=O)[O-])n1 | CC(=O)Oc1nc([N+](=O)[O-])cc[nH+]1 | 863.5
isopropyl: CC(C)c1nccc([N+](=O)[O-])n1 | CC(C)c1nc([N+](=O)[O-])cc[nH+]1 | 868.7
tert-butyl: CC(C)(C)c1nccc([N+](=O)[O-])n1 | CC(C)(C)c1nc([N+](=O)[O-])cc[nH+]1 | 878.7
aminomethyl: NCc1nccc([N+](=O)[O-])n1 | NCc1nc([N+](=O)[O-])cc[nH+]1 | 895.9
dimethylamino: CN(C)c1nccc([N+](=O)[O-])n1 | CN(C)c1nc([N+](=O)[O-])cc[nH+]1 | 897.3